Conformers, calculated (gas phase, atoms numbered as in the SMILES, hydrogens last, from a machine-learned potential, ±0.1 kcal/mol)

C[C@@H]1C[C@@H]2[C@H](CC[C@@H]2O[C@@H]2CCS[C@@H]2C(N)=O)N1

conformer: shape | ΔE (kcal/mol)
1: C7-C8-O9-C10 161°; C8-O9-C10-C11 -82°; S13-C14-C15-N16 -13°; C14-C15-N16-H38 -10° | 0.00
2: C7-C8-O9-C10 77°; C8-O9-C10-C11 -132°; S13-C14-C15-N16 -8°; C14-C15-N16-H38 -9° | 0.66
3: C7-C8-O9-C10 99°; C8-O9-C10-C11 -76°; S13-C14-C15-N16 -35°; C14-C15-N16-H38 25° | 4.84

C=CC[C@@H](C=C)C[C@@H](C=C)S(C)(=O)=O

1: C1-C2-C3-C4 -9°; C2-C3-C4-C5 168°; C3-C4-C5-C6 -128°; C3-C4-C7-C8 176°; C4-C7-C8-C9 169° | 0.00
2: C1-C2-C3-C4 114°; C2-C3-C4-C5 -69°; C3-C4-C5-C6 118°; C3-C4-C7-C8 165°; C4-C7-C8-C9 149° | 1.21
3: C1-C2-C3-C4 118°; C2-C3-C4-C5 168°; C3-C4-C5-C6 18°; C3-C4-C7-C8 -178°; C4-C7-C8-C9 174° | 1.61
4: C1-C2-C3-C4 -9°; C2-C3-C4-C5 168°; C3-C4-C5-C6 -127°; C3-C4-C7-C8 176°; C4-C7-C8-C9 168° | 1.66
5: C1-C2-C3-C4 114°; C2-C3-C4-C5 -66°; C3-C4-C5-C6 -108°; C3-C4-C7-C8 160°; C4-C7-C8-C9 73° | 2.09

C=CC[C@@H](C=C)C[C@H](C=C)S(C)(=O)=O

1: C1-C2-C3-C4 118°; C2-C3-C4-C5 64°; C3-C4-C5-C6 -117°; C3-C4-C7-C8 175°; C4-C7-C8-C9 -66° | 0.00
2: C1-C2-C3-C4 -123°; C2-C3-C4-C5 -69°; C3-C4-C5-C6 -117°; C3-C4-C7-C8 52°; C4-C7-C8-C9 -175° | 1.90
3: C1-C2-C3-C4 119°; C2-C3-C4-C5 172°; C3-C4-C5-C6 -121°; C3-C4-C7-C8 172°; C4-C7-C8-C9 -66° | 2.26
4: C1-C2-C3-C4 125°; C2-C3-C4-C5 173°; C3-C4-C5-C6 -113°; C3-C4-C7-C8 168°; C4-C7-C8-C9 68° | 2.59
5: C1-C2-C3-C4 -34°; C2-C3-C4-C5 165°; C3-C4-C5-C6 109°; C3-C4-C7-C8 171°; C4-C7-C8-C9 -81° | 3.05

CC(C)CCc1cccc(O)c1

1: C1-C2-C4-C5 63°; C2-C4-C5-C6 61°; C4-C5-C6-C7 -109°; C9-C10-O11-H27 0° | 0.00
2: C1-C2-C4-C5 63°; C2-C4-C5-C6 61°; C4-C5-C6-C7 70°; C9-C10-O11-H27 1° | 0.01
3: C1-C2-C4-C5 -174°; C2-C4-C5-C6 60°; C4-C5-C6-C7 70°; C9-C10-O11-H27 -180° | 0.07
4: C1-C2-C4-C5 175°; C2-C4-C5-C6 -175°; C4-C5-C6-C7 91°; C9-C10-O11-H27 1° | 0.26
5: C1-C2-C4-C5 -62°; C2-C4-C5-C6 -175°; C4-C5-C6-C7 92°; C9-C10-O11-H27 -179° | 0.32

CCN1CC[C@@]2(/C=C/Cc3ncns3)CCCN[C@H]12

1: C1-C2-N3-C4 67°; C5-C6-C7-C8 48°; C7-C8-C9-C10 103°; C8-C9-C10-N11 154°; C5 on C6 equatorial; C7 on C6 axial; N3 on C19 equatorial | 0.00
2: C1-C2-N3-C4 69°; C5-C6-C7-C8 -93°; C7-C8-C9-C10 107°; C8-C9-C10-N11 164°; C5 on C6 equatorial; C7 on C6 axial; N3 on C19 equatorial | 0.99
3: C1-C2-N3-C4 -72°; C5-C6-C7-C8 45°; C7-C8-C9-C10 103°; C8-C9-C10-N11 152°; C5 on C6 equatorial; C7 on C6 axial; N3 on C19 equatorial | 1.81
4: C1-C2-N3-C4 67°; C5-C6-C7-C8 56°; C7-C8-C9-C10 -115°; C8-C9-C10-N11 75°; C5 on C6 equatorial; C7 on C6 axial; N3 on C19 equatorial | 1.82
5: C1-C2-N3-C4 68°; C5-C6-C7-C8 79°; C7-C8-C9-C10 2°; C8-C9-C10-N11 92°; C5 on C6 equatorial; C7 on C6 axial; N3 on C19 equatorial | 2.09

CCN1CC[C@@]2(/C=C\Cc3ncns3)CCCN[C@@H]12

1: C1-C2-N3-C4 -67°; C5-C6-C7-C8 -118°; C7-C8-C9-C10 89°; C8-C9-C10-N11 175°; C5 on C6 equatorial; C7 on C6 axial; N3 on C19 axial | 0.00
2: C1-C2-N3-C4 -67°; C5-C6-C7-C8 50°; C7-C8-C9-C10 121°; C8-C9-C10-N11 69°; C5 on C6 equatorial; C7 on C6 axial; N3 on C19 axial | 0.37
3: C1-C2-N3-C4 -66°; C5-C6-C7-C8 -53°; C7-C8-C9-C10 127°; C8-C9-C10-N11 77°; C5 on C6 equatorial; C7 on C6 axial; N3 on C19 axial | 2.27
4: C1-C2-N3-C4 -64°; C5-C6-C7-C8 -133°; C7-C8-C9-C10 -126°; C8-C9-C10-N11 64°; C5 on C6 equatorial; C7 on C6 axial; N3 on C19 axial | 2.33
5: C1-C2-N3-C4 177°; C5-C6-C7-C8 62°; C7-C8-C9-C10 -117°; C8-C9-C10-N11 94°; C5 on C6 axial; C7 on C6 equatorial; N3 on C19 equatorial | 3.62